Conformers (calculated, gas phase, atoms numbered as in the SMILES, hydrogens last, machine-learned potential, ±0.1 kcal/mol)

F[C@@H]1C[C@@H](C2CC2)CO1:

conformer	shape	ΔE (kcal/mol)
1	C3-C4-C5-C6 -87°	0.00
2	C3-C4-C5-C6 -158°	0.75
3	C3-C4-C5-C6 -31°	1.14
4	C3-C4-C5-C6 73°	1.25
5	C3-C4-C5-C6 84°	1.43

F[C@@H]1C[C@H](C2CC2)CO1:

conformer	shape	ΔE (kcal/mol)
1	C3-C4-C5-C6 160°	0.00
2	C3-C4-C5-C6 89°	0.27
3	C3-C4-C5-C6 -38°	0.94
4	C3-C4-C5-C6 -145°	1.36
5	C3-C4-C5-C6 -91°	1.64

F[C@@H]1C[C@@H](Cl)CO1:

conformer	shape	ΔE (kcal/mol)
1	differs in other angles	0.00
2	differs in other angles	0.10

F[C@@H]1CCOC1:

conformer	shape	ΔE (kcal/mol)
1	differs in other angles	0.00
2	differs in other angles	0.54

F[C@@H]1CO[C@H](C2CC2)C1:

conformer	shape	ΔE (kcal/mol)
1	O4-C5-C6-C7 153°	0.00
2	O4-C5-C6-C7 27°	0.09
3	O4-C5-C6-C7 149°	0.25
4	O4-C5-C6-C7 -79°	0.97
5	O4-C5-C6-C7 31°	1.69

F[C@@H]1CO[C@@H](Cc2ccccc2)C1:

conformer	shape	ΔE (kcal/mol)
1	O4-C5-C6-C7 67°; C5-C6-C7-C8 105°	0.00
2	O4-C5-C6-C7 180°; C5-C6-C7-C8 76°	0.26
3	O4-C5-C6-C7 -176°; C5-C6-C7-C8 84°	0.30
4	O4-C5-C6-C7 -69°; C5-C6-C7-C8 76°	0.88
5	O4-C5-C6-C7 66°; C5-C6-C7-C8 99°	1.31